Bonds broken and formed (calculated, gas phase, 298.15 K, bond dissociation enthalpies in kcal/mol, ±0.5 kcal/mol)

O=CN(CO)COC(F)(F)F + N → NCN(C=O)CO + OC(F)(F)F; broken C-O in O=CN(CO)COC(F)(F)F 93.0, N-H in N 107.2; formed C-N in NCN(C=O)CO 83.5, O-H in OC(F)(F)F 119.5; ΔH 200.2 - 203.0 = -2.8 kcal/mol